## Bond dissociation enthalpies of COC(=O)N1CCC(S)C1, computed (isolated molecules, 298.15 K, from a machine-learned potential, ±0.5 kcal/mol)

bond: radicals formed | bond dissociation enthalpy (kcal/mol)
C-S: COC(=O)N1C[CH]CC1 + [SH] | 73.4
C-O: [CH3] + [O]C(=O)N1CCC(S)C1 | 86.6
S-H: COC(=O)N1CCC([S])C1 + [H] | 87.8
C-H: COC(=O)N1[CH]C(S)CC1 + [H] | 91.8
C-H: COC(=O)N1[CH]CC(S)C1 + [H] | 92.3
C-H: COC(=O)N1CC[C](S)C1 + [H] | 93.4
C-N: CO[C]=O + SC1CC[N]C1 | 96.2
C-H: COC(=O)N1C[CH]C(S)C1 + [H] | 97.6
C-H: [CH2]OC(=O)N1CCC(S)C1 + [H] | 99.1
C-O: C[O] + O=[C]N1CCC(S)C1 | 99.3